Calculated enthalpies of isomers of C12H23N3S2 (isolated molecules, 298.15 K, from a machine-learned potential, ±0.012 eV)

isomer: relative enthalpy (eV)
- CCN1C[C@]2(S)CCCN[C@@H]2S[C@H]2CNC[C@H]21: 0.000
- CCN1C[C@]2(S)CCCN[C@H]2S[C@H]2CNC[C@H]21: 0.067
- CCN1C[C@]2(S)CCCN[C@H]2S[C@@H]2CNC[C@@H]21: 0.211
- CCN1C[C@]2(S)CCCN[C@H]2S[C@H]2CNC[C@@H]21: 0.244